# Electron affinities of radicals, computed (isolated molecules, 298.15 K, ±0.03 eV)

| radical | anion | electron affinity (eV) |
| --- | --- | --- |
| O=C[CH]c1cnc[nH]1 | O=C[CH-]c1cnc[nH]1 | 2.163 |
| O=CN(B(O)O)C(C=Nc1onc2c1[N]CCCC2)c1nnon1 | O=CN(B(O)O)C(C=Nc1onc2c1[N-]CCCC2)c1nnon1 | 2.469 |
| O=CN(C(=O)C([N]c1cc[nH]n1)c1ccccn1)c1cnncn1 | O=CN(C(=O)C([N-]c1cc[nH]n1)c1ccccn1)c1cnncn1 | 2.550 |
| O=CN(C(=O)[C](Nc1cc[nH]n1)c1ccccn1)c1cnncn1 | O=CN(C(=O)[C-](Nc1cc[nH]n1)c1ccccn1)c1cnncn1 | 2.655 |
| O=C[CH]c1nnc[nH]1 | O=C[CH-]c1nnc[nH]1 | 2.698 |
| O=CCC1=CN=C[N]1 | O=CCc1cnc[n-]1 | 2.914 |
| O=CN(C(=O)C(NC1=N[N]C=C1)c1ccccn1)c1cnncn1 | O=CN(C(=O)C(Nc1cc[n-]n1)c1ccccn1)c1cnncn1 | 2.925 |
| O=CCC1=NN=C[N]1 | O=CCc1nnc[n-]1 | 3.679 |
| [O]B(O)N(C=O)C(C=Nc1onc2c1NCCCC2)c1nnon1 | O=CN(B([O-])O)C(C=Nc1onc2c1NCCCC2)c1nnon1 | 4.430 |